## Geometry of CCN1CCO[C@@H](C(F)(F)F)C1, C7H12F3NO (calculated, isolated molecules, Å, at the energy minimum)

24
CCN1CCO[C@@H](C(F)(F)F)C1
H -0.297 0.968 2.467
F 2.150 -2.552 0.497
F 3.205 -1.334 1.922
N -0.654 0.543 -0.172
C -1.454 0.022 0.929
C 2.496 -1.300 0.797
F 3.306 -0.861 -0.179
C 1.296 -0.381 0.919
H 1.684 0.619 1.143
O 0.527 -0.863 1.991
H -2.364 1.204 -1.108
H 0.094 0.815 -2.891
H -1.789 -0.345 -1.719
C -1.463 0.652 -1.380
C -0.756 1.377 -2.510
H -2.303 0.687 1.094
C 0.494 -0.329 -0.370
H -1.171 -0.486 3.006
H -0.403 2.351 -2.173
C -0.615 -0.042 2.185
H 1.123 0.065 -1.166
H -1.445 1.525 -3.339
H -1.842 -0.984 0.700
H 0.182 -1.351 -0.641

Rotational constants (GHz): 1.489, 0.610, 0.483